Electron affinities of radicals, computed (gas phase, 298.15 K, ±2 kJ/mol):

| radical | anion | electron affinity (kJ/mol) |
| --- | --- | --- |
| CN(C)c1ccc(C[NH])cn1 | CN(C)c1ccc(C[NH-])cn1 | 100.1 |
| CN(C)c1cccc(N[CH]C(N)=O)c1 | CN(C)c1cccc(N[CH-]C(N)=O)c1 | 134.8 |
| [CH2]C(=O)OCCc1ccc(OC)cc1 | [CH2-]C(=O)OCCc1ccc(OC)cc1 | 185.3 |
| CC#C[CH]C=O | CC#C[CH-]C=O | 188.1 |
| CN(C)c1cccc([N]CC(N)=O)c1 | CN(C)c1cccc([N-]CC(N)=O)c1 | 195.5 |
| [CH2]C(=O)ON1CC(O)CC1=O | [CH2-]C(=O)ON1CC(O)CC1=O | 253.0 |
| CC(=O)ON1CC(O)[CH]C1=O | CC(=O)ON1CC(O)[CH-]C1=O | 255.1 |
| CC(=O)ON1CC([O])CC1=O | CC(=O)ON1CC([O-])CC1=O | 276.1 |
| [NH]C(=O)c1cc(Cl)ccn1 | [NH-]C(=O)c1cc(Cl)ccn1 | 304.6 |
| CN(C)c1cccc(NCC([NH])=O)c1 | CN(C)c1cccc(NCC([NH-])=O)c1 | 322.0 |